# Deprotonation enthalpies (calculated, isolated molecules, 298.15 K, ±2 kJ/mol)

## CSC1COCCC1O

ion formed,atom,deprotonation enthalpy (kJ/mol)
CSC1COCCC1[O-],O,1525.4

## NC1CCN(F)C(=O)C1

ion formed,atom,deprotonation enthalpy (kJ/mol)
NC1[CH-]C(=O)N(F)CC1,C,1512.6
[NH-]C1CCN(F)C(=O)C1,N,1590.6

## CCCC=CCCN

ion formed,atom,deprotonation enthalpy (kJ/mol)
CCCC=CCC[NH-],N,1654.8

## COCC(=N)OC(C)=O

ion formed,atom,deprotonation enthalpy (kJ/mol)
[CH2-]C(=O)OC(=N)COC,C,1491.4